## Computed electron affinities of radicals (gas phase, 298.15 K, machine-learned potential, ±0.6 kcal/mol)

radical	anion	electron affinity (kcal/mol)
[CH2]C(=O)Nc1cccc(NC(C)=O)c1	[CH2-]C(=O)Nc1cccc(NC(C)=O)c1	48.1
CC(=O)[N]c1cccc(NC(C)=O)c1	CC(=O)[N-]c1cccc(NC(C)=O)c1	67.1
[CH2]C(=O)Oc1cccc(-c2ccccc2)c1	[CH2-]C(=O)Oc1cccc(-c2ccccc2)c1	52.2
[CH2]C(=O)Oc1cccc(C#N)c1	[CH2-]C(=O)Oc1cccc(C#N)c1	59.0
[CH2]C(=O)Oc1cccc(C(N)=O)c1	[CH2-]C(=O)Oc1cccc(C(N)=O)c1	56.6
CC(=O)Oc1cccc(C([NH])=O)c1	CC(=O)Oc1cccc(C([NH-])=O)c1	74.4
[CH2]C(=O)Oc1cccc(C2CC2)c1	[CH2-]C(=O)Oc1cccc(C2CC2)c1	50.5
[CH2]C(=O)Oc1cccc(Cc2ccccc2)c1	[CH2-]C(=O)Oc1cccc(Cc2ccccc2)c1	51.7
[CH2]C(=O)Oc1cccc(F)c1	[CH2-]C(=O)Oc1cccc(F)c1	53.8
[CH2]C(=O)Oc1cccc(N)c1	[CH2-]C(=O)Oc1cccc(N)c1	49.5
CC(=O)Oc1cccc([NH])c1	CC(=O)Oc1cccc([NH-])c1	45.6
[CH2]C(=O)Oc1cccc(S)c1	[CH2-]C(=O)Oc1cccc(S)c1	53.7
CC(=O)Oc1cccc([S])c1	CC(=O)Oc1cccc([S-])c1	60.3
[CH2]C(=O)Oc1cccc([N+](=O)[O-])c1	[CH2-]C(=O)Oc1cccc([N+](=O)[O-])c1	59.9
[CH2]C(=O)c1cccc(C#N)c1	[CH2-]C(=O)c1cccc(C#N)c1	57.7
[CH2]C(=O)c1cccc(C(C)(C)C)c1	[CH2-]C(=O)c1cccc(C(C)(C)C)c1	48.1